Electron affinities of radicals (calculated, gas phase, 298.15 K, from a machine-learned potential, ±1.9 kJ/mol):

radical: anion | electron affinity (kJ/mol)
- CC#CCC(Br)CC[O]: CC#CCC(Br)CC[O-] | 217
- [CH2]C(=O)C(Br)CCl: [CH2-]C(=O)C(Br)CCl | 241
- [CH2]C(=O)C(Br)Cc1ccccc1: [CH2-]C(=O)C(Br)Cc1ccccc1 | 234
- CC(=O)[C](Br)Cc1ccccc1: CC(=O)[C-](Br)Cc1ccccc1 | 206
- [CH2]C(=O)C(C)Br: [CH2-]C(=O)C(C)Br | 215
- C[C](Br)C(C)=O: CC(=O)[C-](C)Br | 181
- [CH2]C(=O)CC(Br)CO: [CH2-]C(=O)CC(Br)CO | 250
- CC(=O)CC(Br)C[O]: CC(=O)CC(Br)C[O-] | 266